## Geometry (computed, gas phase, Å, at the energy minimum)

38
C12H24OSi
C -2.3554 1.7794 0.7981
C -1.2821 -0.7436 -3.1651
H 2.8354 -2.0341 -0.3354
H 1.9982 -1.1701 -1.6152
C -1.2087 -0.4710 -1.7035
C -2.1114 -1.2036 1.5495
O -0.1830 0.3737 -1.2981
C 2.4176 1.3853 -0.6409
H 1.5112 1.5119 1.2981
H -2.1515 -0.3294 -1.1876
H 4.0624 0.0347 -1.0232
C 1.1848 1.4701 0.2554
Si -1.1946 0.4173 1.3379
H 2.1055 1.4115 -1.6859
C -0.4844 0.8592 3.0141
H -2.7878 1.5951 -0.1848
H -2.8980 -1.0834 2.2974
H -3.1734 1.8845 1.5131
H 0.1174 -2.1701 -2.2095
H -0.0659 1.8656 3.0284
H -2.2525 -0.7617 -3.6358
H 3.0530 2.2558 -0.4689
H 1.3416 -1.0577 1.3614
H -1.4371 -1.9838 1.9070
C 1.0425 -1.0275 0.3075
H 0.3001 0.1636 3.3168
H -1.8305 2.7347 0.7522
H -1.6376 -2.6334 -2.0160
H 3.5642 0.1131 0.6591
C 0.2491 0.2675 0.0838
H -1.2707 0.8152 3.7700
C -0.9137 -1.8552 -2.2088
H 0.6280 2.3868 0.0491
H -0.4810 -0.3314 -3.7591
H -2.5740 -1.5615 0.6308
H 0.3988 -1.8927 0.1432
C 2.2926 -1.1153 -0.5650
C 3.1908 0.1005 -0.3702
SMILES: C[Si](C)(C)C1(OC2CC2)CCCCC1